**Calculated effects of one substituent (gas phase, 298.15 K, ±0.5 kcal/mol)**

**Bond dissociation enthalpy**

| substituent | molecule | product | bond dissociation enthalpy (kcal/mol) |
| --- | --- | --- | --- |
| oxiranyl | O=C(C[SiH3])OC(=O)CC1CO1 | O=C([CH]C1CO1)OC(=O)C[SiH3] + [H] | 91.7 |
| formyl | O=CCC(=O)OC(=O)C[SiH3] | O=C[CH]C(=O)OC(=O)C[SiH3] + [H] | 92.4 |
| isopropyl | CC(C)CC(=O)OC(=O)C[SiH3] | CC(C)[CH]C(=O)OC(=O)C[SiH3] + [H] | 94.0 |
| benzyl | O=C(C[SiH3])OC(=O)CCc1ccccc1 | O=C([CH]Cc1ccccc1)OC(=O)C[SiH3] + [H] | 95.1 |
| fluoromethyl | O=C(C[SiH3])OC(=O)CCF | O=C([CH]CF)OC(=O)C[SiH3] + [H] | 95.3 |
| H | CC(=O)OC(=O)C[SiH3] | [CH2]C(=O)OC(=O)C[SiH3] + [H] | 99.1 |

| substituent | molecule | product | bond dissociation enthalpy (kcal/mol) |
| --- | --- | --- | --- |
| phenyl | FC(F)(F)c1ccc(-c2ccccc2)o1 | FC(F)(F)c1c[c]c(-c2ccccc2)o1 + [H] | 120.2 |
| tert-butyl | CC(C)(C)c1ccc(C(F)(F)F)o1 | CC(C)(C)c1[c]cc(C(F)(F)F)o1 + [H] | 120.2 |
| cyclopropyl | FC(F)(F)c1ccc(C2CC2)o1 | FC(F)(F)c1c[c]c(C2CC2)o1 + [H] | 120.4 |
| methyl | Cc1ccc(C(F)(F)F)o1 | Cc1[c]cc(C(F)(F)F)o1 + [H] | 120.5 |
| aminomethyl | NCc1ccc(C(F)(F)F)o1 | NCc1[c]cc(C(F)(F)F)o1 + [H] | 120.5 |
| H | 2-trifluoromethylfuran (FC(F)(F)c1ccco1) | FC(F)(F)c1c[c]co1 + [H] | 120.6 |
| methylthio | CSc1ccc(C(F)(F)F)o1 | CSc1[c]cc(C(F)(F)F)o1 + [H] | 120.8 |
| mercapto | FC(F)(F)c1ccc(S)o1 | FC(F)(F)c1c[c]c(S)o1 + [H] | 121.0 |
| ethynyl | C#Cc1ccc(C(F)(F)F)o1 | C#Cc1[c]cc(C(F)(F)F)o1 + [H] | 121.1 |
| amino | Nc1ccc(C(F)(F)F)o1 | Nc1[c]cc(C(F)(F)F)o1 + [H] | 121.3 |
| methoxy | COc1ccc(C(F)(F)F)o1 | COc1[c]cc(C(F)(F)F)o1 + [H] | 121.4 |
| acetoxy | CC(=O)Oc1ccc(C(F)(F)F)o1 | CC(=O)Oc1[c]cc(C(F)(F)F)o1 + [H] | 121.6 |
| carboxy | O=C(O)c1ccc(C(F)(F)F)o1 | O=C(O)c1[c]cc(C(F)(F)F)o1 + [H] | 121.7 |
| acetyl | CC(=O)c1ccc(C(F)(F)F)o1 | CC(=O)c1[c]cc(C(F)(F)F)o1 + [H] | 121.7 |
| bromo | FC(F)(F)c1ccc(Br)o1 | FC(F)(F)c1c[c]c(Br)o1 + [H] | 121.7 |
| formyl | O=Cc1ccc(C(F)(F)F)o1 | O=Cc1[c]cc(C(F)(F)F)o1 + [H] | 121.8 |
| chloro | FC(F)(F)c1ccc(Cl)o1 | FC(F)(F)c1c[c]c(Cl)o1 + [H] | 121.9 |
| carbamoyl | NC(=O)c1ccc(C(F)(F)F)o1 | NC(=O)c1[c]cc(C(F)(F)F)o1 + [H] | 122.0 |
| methylsulfonyl | CS(=O)(=O)c1ccc(C(F)(F)F)o1 | CS(=O)(=O)c1[c]cc(C(F)(F)F)o1 + [H] | 122.4 |
| fluoro | Fc1ccc(C(F)(F)F)o1 | Fc1[c]cc(C(F)(F)F)o1 + [H] | 122.6 |

**Deprotonation enthalpy**

| substituent | molecule | product | deprotonation enthalpy (kcal/mol) |
| --- | --- | --- | --- |
| 2-hydroxyethyl | NC(CCO)C[N+](=O)[O-] | [NH-]C(CCO)C[N+](=O)[O-] | 363.4 |
| chloromethyl | NC(CCl)C[N+](=O)[O-] | [NH-]C(CCl)C[N+](=O)[O-] | 370.1 |
| difluoromethyl | NC(C[N+](=O)[O-])C(F)F | [NH-]C(C[N+](=O)[O-])C(F)F | 371.4 |
| benzyl | NC(Cc1ccccc1)C[N+](=O)[O-] | [NH-]C(Cc1ccccc1)C[N+](=O)[O-] | 373.0 |
| phenyl | NC(C[N+](=O)[O-])c1ccccc1 | [NH-]C(C[N+](=O)[O-])c1ccccc1 | 373.1 |
| 4-methylphenyl | Cc1ccc(C(N)C[N+](=O)[O-])cc1 | Cc1ccc(C([NH-])C[N+](=O)[O-])cc1 | 373.9 |
| aminomethyl | NCC(N)C[N+](=O)[O-] | [NH-]C(CN)C[N+](=O)[O-] | 374.0 |
| isopropyl | CC(C)C(N)C[N+](=O)[O-] | CC(C)C([NH-])C[N+](=O)[O-] | 375.7 |
| H | NCC[N+](=O)[O-] | [NH-]CC[N+](=O)[O-] | 378.7 |